**Bonds broken and formed (computed, gas phase, 298.15 K, bond dissociation enthalpies in kJ/mol, from a machine-learned potential, ±2 kJ/mol)**

O=C1CC(F)CCN1CO + O -> O=C1CC(O)CCN1CO + F; broken C-F in O=C1CC(F)CCN1CO 478.1, O-H in O 496.4; formed C-O in O=C1CC(O)CCN1CO 400.3, F-H in F 570.3; ΔH 974.5 - 970.6 = 3.9 kJ/mol

CCN=CCC(F)(F)F + O -> OC(F)(F)F + CC=NCC; broken C-C in CCN=CCC(F)(F)F 372.2, O-H in O 496.4; formed C-O in OC(F)(F)F 479.6, C-H in CC=NCC 381.0; ΔH 868.6 - 860.6 = 8.0 kJ/mol

CS(=O)(=O)C1CC(C(=O)O)C(=O)O1 + CCl -> C + O=C(O)C1CC(S(=O)(=O)CCl)OC1=O; broken H-C in CS(=O)(=O)C1CC(C(=O)O)C(=O)O1 439.4, C-Cl in CCl 349.7; formed H-C in C 438.0, C-Cl in O=C(O)C1CC(S(=O)(=O)CCl)OC1=O 331.0; ΔH 789.1 - 769.0 = 20.1 kJ/mol

CSC(O)C=CC(=O)Cc1ccccc1 + O -> O=C(O)Cc1ccccc1 + C=CC(O)SC; broken C-C in CSC(O)C=CC(=O)Cc1ccccc1 413.1, O-H in O 496.4; formed C-O in O=C(O)Cc1ccccc1 455.4, C-H in C=CC(O)SC 468.2; ΔH 909.5 - 923.6 = -14.1 kJ/mol